Electron affinities of radicals, computed (gas phase, 298.15 K, ±0.02 eV):

| radical | anion | electron affinity (eV) |
| --- | --- | --- |
| Cc1cscc1C[NH] | Cc1cscc1C[NH-] | 1.095 |
| CC(=O)Oc1cc(C[NH])ccc1N(C)C | CC(=O)Oc1cc(C[NH-])ccc1N(C)C | 1.165 |
| O=C(OCO)[C](O)C1CC1 | O=C(OCO)[C-](O)C1CC1 | 1.473 |
| CC(=O)[C]1COC(C(C)C)C1 | CC(=O)[C-]1COC(C(C)C)C1 | 1.720 |
| CC(=O)[CH]C=CC(C)(C)C | CC(=O)[CH-]C=CC(C)(C)C | 1.742 |
| [CH2]C(=O)OCC=COC(C)=O | [CH2-]C(=O)OCC=COC(C)=O | 1.901 |
| [CH2]C(=O)CC=CC(C)(C)C | [CH2-]C(=O)CC=CC(C)(C)C | 1.938 |
| [CH2]C(=O)C1COC(C(C)C)C1 | [CH2-]C(=O)C1COC(C(C)C)C1 | 2.112 |
| [CH2]C(=O)Oc1cc(CN)ccc1N(C)C | [CH2-]C(=O)Oc1cc(CN)ccc1N(C)C | 2.165 |
| [CH2]C(=O)Nc1cnc(O)nc1 | [CH2-]C(=O)Nc1cnc(O)nc1 | 2.179 |
| [CH2]C(=O)OC=CCOC(C)=O | [CH2-]C(=O)OC=CCOC(C)=O | 2.349 |
| [CH2]C(=O)c1nc2ccc(CC)cc2[nH]1 | [CH2-]C(=O)c1nc2ccc(CC)cc2[nH]1 | 2.424 |
| N#C[C]1COCC1C(F)(F)[N+](=O)[O-] | N#C[C-]1COCC1C(F)(F)[N+](=O)[O-] | 2.428 |
| [O]C(C(=O)OCO)C1CC1 | O=C(OCO)C([O-])C1CC1 | 2.628 |
| CP(C)CC([O])C(O)CCl | CP(C)CC([O-])C(O)CCl | 3.025 |
| CC(=O)[N]c1cnc(O)nc1 | CC(=O)[N-]c1cnc(O)nc1 | 3.061 |
| CC(=O)Nc1cnc([O])nc1 | CC(=O)Nc1cnc([O-])nc1 | 3.286 |
| CCc1ccc2c(c1)[N]C(C(C)=O)=N2 | CCc1ccc2nc(C(C)=O)[n-]c2c1 | 3.458 |